## Proton affinities (calculated, gas phase, 298.15 K, machine-learned potential, ±2 kJ/mol)

### CC(=O)NCCC(C)Cc1ccccc1

ion formed: atom; proton affinity (kJ/mol)
CC(=[OH+])NCCC(C)Cc1ccccc1: O; 914

### CC(C)(C)CC(N)CF

CC(C)(C)CC([NH3+])CF: N; 923

### CC(=O)NC(N)C(=O)NCS

CC(=O)NC([NH3+])C(=O)NCS: N; 906
CC(=O)NC(N)C(=[OH+])NCS: O; 906
CC(=[OH+])NC(N)C(=O)NCS: O; 902

### N#Cc1ccc(NC(=O)NBr)cc1

N#Cc1ccc(NC(=[OH+])NBr)cc1: O; 851
[NH+]#Cc1ccc(NC(=O)NBr)cc1: N; 834

### O=C(Nc1ccncn1)c1ccc2nscc2c1

O=C(Nc1cc[nH+]cn1)c1ccc2nscc2c1: N; 936
O=C(Nc1ccnc[nH+]1)c1ccc2nscc2c1: N; 934
[OH+]=C(Nc1ccncn1)c1ccc2nscc2c1: O; 917
O=C(Nc1ccncn1)c1ccc2[nH+]scc2c1: N; 888

### C=CC=C(C=O)C1CCC1

C=CC=C(C=[OH+])C1CCC1: O; 861

### COc1cnnc(S)c1

COc1cn[nH+]c(S)c1: N; 941
COc1c[nH+]nc(S)c1: N; 932
COc1cnnc([SH2+])c1: S; 765
C[OH+]c1cnnc(S)c1: O; 712

### CC(=O)Nc1nccc(S(C)(=O)=O)n1

CC(=O)Nc1nc(S(C)(=O)=O)cc[nH+]1: N; 918
CC(=O)Nc1nccc(S(C)(=O)=O)[nH+]1: N; 917
CC(=[OH+])Nc1nccc(S(C)(=O)=O)n1: O; 903
CC(=O)Nc1nccc(S(C)(=O)=[OH+])n1: O; 840

### C=Cc1cccnc1P(=O)(O)O

C=Cc1ccc[nH+]c1P(=O)(O)O: N; 936
C=Cc1cccnc1P(O)(O)=[OH+]: O; 891

### CSCC(=O)OCCl

CSCC(=[OH+])OCCl: O; 824
C[SH+]CC(=O)OCCl: S; 816
CSCC(=O)[OH+]CCl: O; 753

### CC(=O)CO[SiH2]C(N)=O

CC(=O)CO[SiH2]C(N)=[OH+]: O; 936

### CSCC=COC(C)=O

C[SH+]CC=COC(C)=O: S; 848
CSCC=COC(C)=[OH+]: O; 825